Deprotonation enthalpies of NC(=O)CC(=O)CF (computed, isolated molecules, 298.15 K, ±1.9 kJ/mol)

| ion formed | atom | deprotonation enthalpy (kJ/mol) |
| --- | --- | --- |
| NC(=O)[CH-]C(=O)CF | C | 1397 |
| NC(=O)CC(=O)[CH-]F | C | 1453 |
| [NH-]C(=O)CC(=O)CF | N | 1460 |